Geometry of O[C@@H](Cl)CCc1cccs1, C7H9ClOS (calculated, isolated molecules, Å, at the energy minimum)

19
O[C@@H](Cl)CCc1cccs1
O 1.950 0.481 -0.605
C 1.167 1.360 -1.318
Cl 0.656 0.628 -2.914
C -0.066 1.873 -0.590
C -1.176 0.850 -0.339
C -0.761 -0.322 0.498
C -0.509 -1.604 0.084
C -0.075 -2.457 1.138
C -0.007 -1.807 2.336
S -0.470 -0.164 2.188
H 1.388 -0.222 -0.258
H 1.809 2.185 -1.609
H -0.477 2.697 -1.174
H 0.288 2.283 0.359
H -2.010 1.367 0.137
H -1.537 0.471 -1.294
H -0.626 -1.914 -0.944
H 0.173 -3.499 1.012
H 0.285 -2.204 3.293

Rotational constants (GHz): 1.935, 0.609, 0.564